## Calculated electron affinities of radicals (isolated molecules, 298.15 K, machine-learned potential, ±2 kJ/mol)

radical: anion; electron affinity (kJ/mol)
COC(=O)C(=O)[CH]CO: COC(=O)C(=O)[CH-]CO; 250.9
COC(=O)C(=O)CC[O]: COC(=O)C(=O)CC[O-]; 249.7
CO[CH]C(=O)C=O: CO[CH-]C(=O)C=O; 198.7